# Isomers of C9H12N2O2 (computed, gas phase, 298.15 K, ±0.02 eV)

isomer: ΔH relative to the lowest isomer listed (eV)
CC(C)(C)c1cccnc1[N+](=O)[O-]: 3.566
CC(C)(C)c1ncccc1[N+](=O)[O-]: 3.554
COC(=O)c1ncccc1N(C)C: 1.386
CC(=O)Oc1ncccc1N(C)C: 0.982
COC(=O)c1ncc(C(C)C)cn1: 0.842
CC(=O)Oc1cnc(C(C)C)nc1: 0.548
COC(=O)c1cnc(C(C)C)nc1: 0.482
CC(C)(C)c1ncc(C(=O)O)cn1: 0.000